Calculated reaction enthalpies from bond strengths (gas phase, 298.15 K, bond dissociation enthalpies in kJ/mol, ±2 kJ/mol):

CC(=O)Oc1ccccn1 + ClCl -> CC(=O)Oc1ccc(Cl)cn1 + Cl; broken C-H in CC(=O)Oc1ccccn1 478, Cl-Cl in ClCl 242; formed C-Cl in CC(=O)Oc1ccc(Cl)cn1 405, H-Cl in Cl 431; ΔH 720 - 836 = -116 kJ/mol

CC(C)CC(=O)OCO + O -> CC(C)CC(=O)O + OCO; broken C-O in CC(C)CC(=O)OCO 415, O-H in O 496; formed C-O in CC(C)CC(=O)O 458, O-H in OCO 439; ΔH 911 - 897 = 14 kJ/mol